Reaction energies, computed (gas phase, 298.15 K, from a machine-learned potential, ±2 kJ/mol)

reaction: type, heat of reaction (kJ/mol), Gibbs energy of reaction (kJ/mol)
O=Cc1n[nH]c([N+](=O)[O-])n1 + O -> O=Cc1nc[nH]n1 + O[N+](=O)[O-]: reverse of the nitration of the aromatic ring with nitric acid, 85.2, 80.2
COC(O)c1nc[nH]n1 -> O=Cc1nc[nH]n1 + CO: reverse of the addition of methanol to the carbonyl group, 52.8, 0.7
O=C(O)c1nc[nH]n1 + O -> O=Cc1nc[nH]n1 + OO: reverse of the oxidation of the C(=O)-H group with hydrogen peroxide, 360.6, 354.0
O=Cc1n[nH]c(Cl)n1 + Cl -> O=Cc1nc[nH]n1 + ClCl: reverse of the chlorination of the aromatic ring, 108.2, 106.3
ON=Cc1nc[nH]n1 + O -> O=Cc1nc[nH]n1 + NO: reverse of the oxime formation, 62.2, 53.7
OCc1nc[nH]n1 -> O=Cc1nc[nH]n1 + [H][H]: reverse of the hydrogenation of the C=O bond, 83.0, 48.1
N#CC(O)c1nc[nH]n1 -> O=Cc1nc[nH]n1 + C#N: reverse of the addition of hydrogen cyanide to the carbonyl group, 56.5, 11.5
OC(O)c1nc[nH]n1 -> O=Cc1nc[nH]n1 + O: reverse of the hydration of the carbonyl group, 32.0, -14.4
CNC(=O)C(C)CS + O -> CC(CS)C(=O)O + CN: reverse of the condensation of the acid with methylamine, 33.3, 32.7
CCCS + O=C=O -> CC(CS)C(=O)O: reverse of the loss of carbon dioxide, 24.6, 71.7
COC(=O)C(C)CS + O -> CC(CS)C(=O)O + CO: reverse of the esterification with methanol, 24.3, 20.1
CC(C)C(=O)O + CS -> CC(CS)C(=O)O + C: reverse of the exchange of groups with methane, -14.3, -3.6
CC(Cl)(CS)C(=O)O + Cl -> CC(CS)C(=O)O + ClCl: reverse of the chlorination of a saturated carbon, 120.3, 116.8
CC(=O)O + CCCS -> CC(CS)C(=O)O + C: reverse of the exchange of groups with methane, -13.4, 0.2
O=C(O)C(CS)CCl + Cl -> CC(CS)C(=O)O + ClCl: reverse of the chlorination of a saturated carbon, 116.3, 114.8
COC(C)=O + CSCN -> COC(=O)C(N)SC + C: reverse of the exchange of groups with methane, -15.4, -2.7
CSC(N)C(=O)OCCl + Cl -> COC(=O)C(N)SC + ClCl: reverse of the chlorination of a saturated carbon, 118.2, 114.4
COC(=O)C(N)S(C)=O + O -> COC(=O)C(N)SC + OO: reverse of the oxidation of the sulfur atom with hydrogen peroxide, 215.8, 209.2
COC=O + CSC(C)N -> COC(=O)C(N)SC + C: reverse of the exchange of groups with methane, -32.1, -23.0
COC(=O)C(N)(Cl)SC + Cl -> COC(=O)C(N)SC + ClCl: reverse of the chlorination of a saturated carbon, 118.0, 114.6
CO + CSC(N)C(=O)O -> COC(=O)C(N)SC + O: reverse of the hydrolysis of the C(=O)-O bond, -22.4, -17.6